Electron affinities of radicals (computed, isolated molecules, 298.15 K, from a machine-learned potential, ±1.9 kJ/mol)

radical	anion	electron affinity (kJ/mol)
O=C([CH]S)OCO	O=C([CH-]S)OCO	194
O=C(C[S])OCO	O=C(C[S-])OCO	273
[CH2]C(=O)NC=CCCN	[CH2-]C(=O)NC=CCCN	171
CC(=O)[N]C=CCCN	CC(=O)[N-]C=CCCN	239